Isomers of C16H21F2NO2S3 (calculated, gas phase, 298.15 K, ±0.3 kcal/mol):

isomer	enthalpy above the lowest of these (kcal/mol)
CS[C@]1(NS(=O)(=O)[C@H]2CCSc3ccccc32)CC[C@@H](C(F)F)C1	0.0
CS[C@]1(NS(=O)(=O)[C@@H]2CCSc3ccccc32)CC[C@H](C(F)F)C1	0.2
CS[C@]1(NS(=O)(=O)[C@H]2CCSc3ccccc32)CC[C@H](C(F)F)C1	0.5
CS[C@]1(NS(=O)(=O)[C@@H]2CCSc3ccccc32)CC[C@@H](C(F)F)C1	0.9